Computed condensation of the acid with methylamine with CN by substituent (isolated molecules, 298.15 K, ±0.6 kcal/mol)

substituent	molecule	product	reaction enthalpy (kcal/mol)
hydroxy	O=C(O)N(O)c1cccs1	CNC(=O)N(O)c1cccs1 + O	-8.9
allyl	C=CCN(C(=O)O)c1cccs1	C=CCN(C(=O)NC)c1cccs1 + O	-6.4
methylsulfinyl	CS(=O)N(C(=O)O)c1cccs1	CNC(=O)N(c1cccs1)S(C)=O + O	-8.9
oxiranyl	O=C(O)N(c1cccs1)C1CO1	CNC(=O)N(c1cccs1)C1CO1 + O	-6.6
methyl	CN(C(=O)O)c1cccs1	CNC(=O)N(C)c1cccs1 + O	-5.5
H	O=C(O)Nc1cccs1	CNC(=O)Nc1cccs1 + O	-4.8
4-fluorophenyl	O=C(O)N(c1ccc(F)cc1)c1cccs1	CNC(=O)N(c1ccc(F)cc1)c1cccs1 + O	-6.3